**Electron affinities of radicals, computed (gas phase, 298.15 K, from a machine-learned potential, ±2 kJ/mol)**

radical: anion | electron affinity (kJ/mol)
- CP(C)[C](N)C(=O)NCC1CCC1: CP(C)[C-](N)C(=O)NCC1CCC1 | 151
- CP(C)C([NH])C(=O)NCC1CCC1: CP(C)C([NH-])C(=O)NCC1CCC1 | 164
- COC(=O)[CH]CCCBr: COC(=O)[CH-]CCCBr | 173
- [O]CCC1C2CC12: [O-]CCC1C2CC12 | 188
- CP(C)c1cccc([O])c1C(F)(F)F: CP(C)c1cccc([O-])c1C(F)(F)F | 282
- CP(C)C(N)C(=O)[N]CC1CCC1: CP(C)C(N)C(=O)[N-]CC1CCC1 | 292